## Calculated heats of reaction (gas phase, 298.15 K, from a machine-learned potential, ±3 kJ/mol)

reaction: type; ΔH (kJ/mol)
C=C(C)C=CCC=O + C = C=CC=CCC=O + CC: exchange of groups with methane; 25
C=C(C)C=CCC=O + C = C=CC(=C)C + CCC=O: exchange of groups with methane; 16
C=C(C)C=CCC=O + ClCl = C=C(C)C=CC(Cl)C=O + Cl: chlorination of a saturated carbon; -117
C=C(C)C=CCC=O + NO = C=C(C)C=CCC=NO + O: oxime formation; -56
C=C(C)C=CCC=O + OO = C=C(C)C=CCC(=O)O + O: oxidation of the C(=O)-H group with hydrogen peroxide; -372
C=C(C)C=CCC=O + C=CC=C = C=C(C)C1CC=CCC1CC=O: Diels-Alder reaction with 1,3-butadiene; -151
C=C(C)C=CCC=O + ClCl = C=C(C=CCC=O)CCl + Cl: chlorination of a saturated carbon; -110
C=C(C)C=CCC=O + C#N = C=C(C)C=CCC(O)C#N: addition of hydrogen cyanide to the carbonyl group; -64
CC(=O)NC=CC=CCC(=O)O + Cl = CC(=O)NC=CCC(Cl)CC(=O)O: addition of hydrogen chloride to the C=C bond; -43
CC(=O)NC=CC=CCC(=O)O + C=C = CC(=O)NC1C=CC(CC(=O)O)CC1: Diels-Alder reaction with ethylene; -159
CC(=O)NC=CC=CCC(=O)O + O = CC(=O)NC=CCC(O)CC(=O)O: addition of water to the C=C bond; -34
CC(=O)NC=CC=CCC(=O)O + C = C=CCC(=O)O + CC=CNC(C)=O: exchange of groups with methane; 42
CC(=O)NC=CC=CCC(=O)O + [H][H] = CC(=O)NC=CCCCC(=O)O: hydrogenation of the C=C bond; -105
CC(=O)NC=CC=CCC(=O)O + O = CC(=O)NCC(O)C=CCC(=O)O: addition of water to the C=C bond; -23
CC(=O)NC=CC=CCC(=O)O + Cl = CC(=O)NCC(Cl)C=CCC(=O)O: addition of hydrogen chloride to the C=C bond; -41
CC(=O)NC=CC=CCC(=O)O + CO = COC(=O)CC=CC=CNC(C)=O + O: esterification with methanol; -18
Cc1cc(CO)nc(C(C)C)n1 + C = CO + Cc1cc(C)nc(C(C)C)n1: exchange of groups with methane; 26
Cc1cc(CO)nc(C(C)C)n1 + ClCl = Cc1cc(CO)nc(C(C)CCl)n1 + Cl: chlorination of a saturated carbon; -121
Cc1cc(CO)nc(C(C)C)n1 + C = CC + CCc1nc(C)cc(CO)n1: exchange of groups with methane; 18
Cc1cc(CO)nc(C(C)C)n1 + ClCl = Cc1nc(C(C)C)nc(CO)c1Cl + Cl: chlorination of the aromatic ring; -120
Cc1cc(CO)nc(C(C)C)n1 + O[N+](=O)[O-] = Cc1nc(C(C)C)nc(CO)c1[N+](=O)[O-] + O: nitration of the aromatic ring with nitric acid; -101
Cc1cc(CO)nc(C(C)C)n1 + ClCl = Cc1cc(CO)nc(C(C)(C)Cl)n1 + Cl: chlorination of a saturated carbon; -126